## Computed electron affinities of radicals (gas phase, 298.15 K, ±2 kJ/mol)

radical: anion | electron affinity (kJ/mol)
C=CCOC(=O)[CH]C(C)(C)C: C=CCOC(=O)[CH-]C(C)(C)C | 173.5
C=CCCOC(=O)[CH]c1ccccc1: C=CCCOC(=O)[CH-]c1ccccc1 | 194.2
C=CCCOC(=O)[CH]C1CO1: C=CCCOC(=O)[CH-]C1CO1 | 201.9